Computed bond lengths and angles (isolated molecules, atoms numbered as in the SMILES, hydrogens last)

O=C[C@@H](CO)CBr

bond,length (Å)
O1=C2,1.208
C2-C3,1.513
C3-C4,1.522
C4-O5,1.413
C3-C6,1.521
C6-Br7,1.943
C2-H8,1.105
C3-H9,1.096
C4-H10,1.092
C4-H11,1.088
O5-H12,0.961
C6-H13,1.086
C6-H14,1.085

angle,value (degrees)
O1-C2-C3,124.2
C2-C3-C4,111.4
C2-C3-C6,108.1
C4-C3-C6,112.8
C3-C4-O5,111.7
C3-C6-Br7,111.4

CCO/C(=N/O)c1nnc(O)o1

bond,length (Å)
C1-C2,1.506
C2-O3,1.437
O3-C4,1.344
C4=N5,1.282
N5-O6,1.376
C4-C7,1.457
C7:N8,1.292
N8:N9,1.397
N9:C10,1.289
C10-O11,1.317
C10:O12,1.340
O12:C7,1.361
C1-H13,1.088
C1-H14,1.088
C1-H15,1.089
C2-H16,1.090
C2-H17,1.089
O6-H18,0.977
O11-H19,0.964

angle,value (degrees)
C1-C2-O3,106.8
C2-O3-C4,115.5
O3-C4-N5,121.3
O3-C4-C7,112.6
N5-C4-C7,126.1
C4-N5-O6,118.5
C4-C7-N8,127.0
C4-C7-O12,120.4
N8-C7-O12,112.5
C7-N8-N9,106.8
N8-N9-C10,104.3
N9-C10-O11,129.2
N9-C10-O12,115.1
O11-C10-O12,115.7

CCCC(=O)/C=C\S

bond,length (Å)
C1-C2,1.521
C2-C3,1.517
C3-C4,1.512
C4=O5,1.225
C4-C6,1.467
C6=C7,1.349
C7-S8,1.727
C1-H9,1.089
C1-H10,1.090
C1-H11,1.090
C2-H12,1.090
C2-H13,1.090
C3-H14,1.095
C3-H15,1.095
C6-H16,1.082
C7-H17,1.083
S8-H18,1.346

angle,value (degrees)
C1-C2-C3,111.9
C2-C3-C4,113.9
C3-C4-O5,121.0
C3-C4-C6,115.8
O5-C4-C6,123.3
C4-C6-C7,126.1
C6-C7-S8,129.3

CC(=O)NC/C=C/c1cccc([N+](=O)[O-])c1

bond,length (Å)
C1-C2,1.507
C2=O3,1.219
C2-N4,1.361
N4-C5,1.453
C5-C6,1.497
C6=C7,1.336
C7-C8,1.468
C8:C9,1.400
C9:C10,1.387
C10:C11,1.391
C11:C12,1.384
C12-N13,1.470
N13=O14,1.222
N13-O15,1.222
C12:C16,1.385
C16:C8,1.395
C1-H17,1.087
C1-H18,1.088
C1-H19,1.087
N4-H20,1.003
C5-H21,1.089
C5-H22,1.089
C6-H23,1.084
C7-H24,1.086
C9-H25,1.081
C10-H26,1.080
C11-H27,1.078
C16-H28,1.079

angle,value (degrees)
C1-C2-O3,122.2
C1-C2-N4,116.0
O3-C2-N4,121.8
C2-N4-C5,120.3
N4-C5-C6,112.2
C5-C6-C7,123.4
C6-C7-C8,125.8
C7-C8-C9,122.8
C7-C8-C16,118.8
C9-C8-C16,118.4
C8-C9-C10,121.1
C9-C10-C11,120.6
C10-C11-C12,117.7
C11-C12-N13,118.8

CC(=O)NC/C=C\c1cccc([N+](=O)[O-])c1

bond,length (Å)
C1-C2,1.508
C2=O3,1.220
C2-N4,1.357
N4-C5,1.453
C5-C6,1.502
C6=C7,1.338
C7-C8,1.476
C8:C9,1.399
C9:C10,1.391
C10:C11,1.389
C11:C12,1.386
C12-N13,1.469
N13=O14,1.223
N13-O15,1.222
C12:C16,1.384
C16:C8,1.396
C1-H17,1.088
C1-H18,1.087
C1-H19,1.088
N4-H20,1.003
C5-H21,1.085
C5-H22,1.091
C6-H23,1.085
C7-H24,1.084
C9-H25,1.082
C10-H26,1.080
C11-H27,1.078
C16-H28,1.080

angle,value (degrees)
C1-C2-O3,121.9
C1-C2-N4,115.7
O3-C2-N4,122.4
C2-N4-C5,122.2
N4-C5-C6,112.5
C5-C6-C7,127.9
C6-C7-C8,128.3
C7-C8-C9,122.8
C7-C8-C16,118.2
C9-C8-C16,118.9
C8-C9-C10,120.5
C9-C10-C11,120.9
C10-C11-C12,117.8
C11-C12-N13,118.8

Br/C=C(\Cc1ccccc1)C1CC1

bond,length (Å)
Br1-C2,1.889
C2=C3,1.333
C3-C4,1.505
C4-C5,1.511
C5:C6,1.392
C6:C7,1.392
C7:C8,1.389
C8:C9,1.392
C9:C10,1.389
C3-C11,1.488
C11-C12,1.509
C12-C13,1.502
C10:C5,1.396
C13-C11,1.501
C2-H14,1.077
C4-H15,1.092
C4-H16,1.089
C6-H17,1.083
C7-H18,1.081
C8-H19,1.081
C9-H20,1.081
C10-H21,1.083
C11-H22,1.084
C12-H23,1.080
C12-H24,1.079
C13-H25,1.079
C13-H26,1.079

angle,value (degrees)
Br1-C2-C3,124.6
C2-C3-C4,124.4
C2-C3-C11,119.9
C4-C3-C11,115.6
C3-C4-C5,111.6
C4-C5-C6,121.3
C4-C5-C10,119.8
C6-C5-C10,118.9
C5-C6-C7,120.7
C6-C7-C8,120.1
C7-C8-C9,119.6
C8-C9-C10,120.2
C9-C10-C5,120.6
C3-C11-C12,119.7